## Calculated reaction enthalpies from bond strengths (gas phase, 298.15 K, bond dissociation enthalpies in kJ/mol, ±2 kJ/mol)

C=CC(CC#N)N=C=O + chloromethane (CCl) -> CN=C=O + C=CC(Cl)CC#N; broken N-C in C=CC(CC#N)N=C=O 322.9, C-Cl in chloromethane (CCl) 349.7; formed N-C in CN=C=O 378.7, C-Cl in C=CC(Cl)CC#N 292.5; ΔH 672.6 - 671.2 = 1.4 kJ/mol